Acidities (computed, gas phase, 298.15 K, ±0.5 kcal/mol)

**O=C(O)CCN=CO**

{"ion_formed": "O=C([O-])CCN=CO", "atom": "O", "deprotonation_enthalpy_kcal_per_mol": 328.7}
{"ion_formed": "O=C(O)[CH-]CN=CO", "atom": "C", "deprotonation_enthalpy_kcal_per_mol": 351.6}

**OC(Nc1ccc(Cl)nc1S)C1CCCC1**

{"ion_formed": "OC(Nc1ccc(Cl)nc1[S-])C1CCCC1", "atom": "S", "deprotonation_enthalpy_kcal_per_mol": 323.9}
{"ion_formed": "OC([N-]c1ccc(Cl)nc1S)C1CCCC1", "atom": "N", "deprotonation_enthalpy_kcal_per_mol": 341.7}
{"ion_formed": "[O-]C(Nc1ccc(Cl)nc1S)C1CCCC1", "atom": "O", "deprotonation_enthalpy_kcal_per_mol": 351.8}

**N#CCC(=O)Cc1ccccc1**

{"ion_formed": "N#C[CH-]C(=O)Cc1ccccc1", "atom": "C", "deprotonation_enthalpy_kcal_per_mol": 333.8}
{"ion_formed": "N#CCC(=O)[CH-]c1ccccc1", "atom": "C", "deprotonation_enthalpy_kcal_per_mol": 338.0}

**CN(C=O)CCC#N**

{"ion_formed": "CN(C=O)C[CH-]C#N", "atom": "C", "deprotonation_enthalpy_kcal_per_mol": 360.2}

**CC(=O)CC(Cl)c1ccncc1**

{"ion_formed": "[CH2-]C(=O)CC(Cl)c1ccncc1", "atom": "C", "deprotonation_enthalpy_kcal_per_mol": 352.8}

**NC(CO)CC1CC1**

{"ion_formed": "NC(C[O-])CC1CC1", "atom": "O", "deprotonation_enthalpy_kcal_per_mol": 371.7}
{"ion_formed": "[NH-]C(CO)CC1CC1", "atom": "N", "deprotonation_enthalpy_kcal_per_mol": 381.6}

**O=[N+]([O-])C1CCC(C2CC2)C1**

{"ion_formed": "O=[N+]([O-])[C-]1CCC(C2CC2)C1", "atom": "C", "deprotonation_enthalpy_kcal_per_mol": 354.9}

**COCC=C=CO**

{"ion_formed": "COCC=C=C[O-]", "atom": "O", "deprotonation_enthalpy_kcal_per_mol": 349.3}

**CCc1coc(S(C)(=O)=O)n1**

{"ion_formed": "[CH2-]S(=O)(=O)c1nc(CC)co1", "atom": "C", "deprotonation_enthalpy_kcal_per_mol": 357.1}

**C=CCc1cc(C2CC2)n[nH]1**

{"ion_formed": "C=CCc1cc(C2CC2)n[n-]1", "atom": "N", "deprotonation_enthalpy_kcal_per_mol": 352.0}